Conformers, calculated (gas phase, atoms numbered as in the SMILES, hydrogens last, machine-learned potential, ±0.1 kcal/mol)

CC(=O)Nc1cc(C#N)ccn1

| conformer | shape | relative energy (kcal/mol) |
| --- | --- | --- |
| 1 | C1-C2-N4-C5 178°; C2-N4-C5-C6 0° | 0.00 |
| 2 | C1-C2-N4-C5 -1°; C2-N4-C5-C6 -180° | 4.26 |
| 3 | C1-C2-N4-C5 -2°; C2-N4-C5-C6 1° | 5.12 |

NN[C@@]1(S)CN[C@@H](N(CS)[C@@H]2CCN[C@@H]([N+](=O)[O-])[C@H]2S)S1

| conformer | shape | relative energy (kcal/mol) |
| --- | --- | --- |
| 1 | H22-N1-N2-C3 79°; N1-N2-C3-S4 -53°; N2-C3-S4-H25 -86°; N6-C7-N8-C9 76°; C7-N8-C9-S10 97°; N8 on C11 axial; N16 on C15 equatorial; S20 on C19 axial | 0.00 |
| 2 | H22-N1-N2-C3 -84°; N1-N2-C3-S4 -45°; N2-C3-S4-H25 -70°; N6-C7-N8-C9 -101°; C7-N8-C9-S10 -65°; N8 on C11 axial; N16 on C15 equatorial; S20 on C19 axial | 2.26 |
| 3 | H22-N1-N2-C3 30°; N1-N2-C3-S4 -54°; N2-C3-S4-H25 170°; N6-C7-N8-C9 54°; C7-N8-C9-S10 -87° | 4.47 |
| 4 | H22-N1-N2-C3 -150°; N1-N2-C3-S4 -52°; N2-C3-S4-H25 61°; N6-C7-N8-C9 165°; C7-N8-C9-S10 -127° | 5.54 |
| 5 | H22-N1-N2-C3 92°; N1-N2-C3-S4 -58°; N2-C3-S4-H25 65°; N6-C7-N8-C9 55°; C7-N8-C9-S10 -89° | 6.82 |

NN[C@@]1(S)CN[C@@H](N(CS)[C@@H]2CCN[C@H]([N+](=O)[O-])[C@@H]2S)S1

| conformer | shape | relative energy (kcal/mol) |
| --- | --- | --- |
| 1 | H22-N1-N2-C3 -157°; N1-N2-C3-S4 71°; N2-C3-S4-H25 -173°; N6-C7-N8-C9 50°; C7-N8-C9-S10 -89°; N8 on C11 equatorial; N16 on C15 equatorial; S20 on C19 axial | 0.00 |
| 2 | H22-N1-N2-C3 -90°; N1-N2-C3-S4 -171°; N2-C3-S4-H25 -48°; N6-C7-N8-C9 -96°; C7-N8-C9-S10 61°; N8 on C11 equatorial; N16 on C15 equatorial; S20 on C19 axial | 0.49 |
| 3 | H22-N1-N2-C3 -83°; N1-N2-C3-S4 -49°; N2-C3-S4-H25 -84°; N6-C7-N8-C9 56°; C7-N8-C9-S10 -88°; N8 on C11 equatorial; N16 on C15 equatorial; S20 on C19 axial | 0.52 |
| 4 | H22-N1-N2-C3 103°; N1-N2-C3-S4 -165°; N2-C3-S4-H25 -75°; N6-C7-N8-C9 -73°; C7-N8-C9-S10 -71°; N8 on C11 equatorial; N16 on C15 equatorial; S20 on C19 axial | 0.99 |
| 5 | H22-N1-N2-C3 -78°; N1-N2-C3-S4 -53°; N2-C3-S4-H25 70°; N6-C7-N8-C9 175°; C7-N8-C9-S10 -150°; N8 on C11 equatorial; N16 on C15 equatorial; S20 on C19 axial | 4.33 |

NN[C@@]1(S)CN[C@@H](N(CS)[C@@H]2CCN[C@H]([N+](=O)[O-])[C@H]2S)S1

| conformer | shape | relative energy (kcal/mol) |
| --- | --- | --- |
| 1 | H22-N1-N2-C3 -77°; N1-N2-C3-S4 71°; N2-C3-S4-H25 44°; N6-C7-N8-C9 55°; C7-N8-C9-S10 107° | 0.00 |
| 2 | H22-N1-N2-C3 31°; N1-N2-C3-S4 -50°; N2-C3-S4-H25 -61°; N6-C7-N8-C9 57°; C7-N8-C9-S10 96°; N8 on C11 equatorial; N16 on C15 equatorial; S20 on C19 equatorial | 0.88 |
| 3 | H22-N1-N2-C3 -86°; N1-N2-C3-S4 175°; N2-C3-S4-H25 -120°; N6-C7-N8-C9 -61°; C7-N8-C9-S10 104°; N8 on C11 equatorial; N16 on C15 equatorial; S20 on C19 equatorial | 1.41 |
| 4 | H22-N1-N2-C3 -79°; N1-N2-C3-S4 76°; N2-C3-S4-H25 -160°; N6-C7-N8-C9 -58°; C7-N8-C9-S10 97°; N8 on C11 equatorial; N16 on C15 equatorial; S20 on C19 equatorial | 3.00 |
| 5 | H22-N1-N2-C3 31°; N1-N2-C3-S4 -57°; N2-C3-S4-H25 179°; N6-C7-N8-C9 -161°; C7-N8-C9-S10 -80°; N8 on C11 equatorial; N16 on C15 equatorial; S20 on C19 equatorial | 3.07 |

NN[C@@]1(S)CN[C@@H](N(CS)[C@H]2CCN[C@@H]([N+](=O)[O-])[C@H]2S)S1

| conformer | shape | relative energy (kcal/mol) |
| --- | --- | --- |
| 1 | H22-N1-N2-C3 75°; N1-N2-C3-S4 61°; N2-C3-S4-H25 -154°; N6-C7-N8-C9 -144°; C7-N8-C9-S10 -53° | 0.00 |
| 2 | H22-N1-N2-C3 -76°; N1-N2-C3-S4 66°; N2-C3-S4-H25 52°; N6-C7-N8-C9 -51°; C7-N8-C9-S10 96°; N8 on C11 equatorial; N16 on C15 equatorial; S20 on C19 axial | 0.84 |
| 3 | H22-N1-N2-C3 41°; N1-N2-C3-S4 -53°; N2-C3-S4-H25 75°; N6-C7-N8-C9 50°; C7-N8-C9-S10 -87°; N8 on C11 equatorial; N16 on C15 equatorial; S20 on C19 axial | 1.59 |
| 4 | H22-N1-N2-C3 -81°; N1-N2-C3-S4 -171°; N2-C3-S4-H25 -68°; N6-C7-N8-C9 51°; C7-N8-C9-S10 -86°; N8 on C11 equatorial; N16 on C15 equatorial; S20 on C19 axial | 2.27 |
| 5 | H22-N1-N2-C3 -81°; N1-N2-C3-S4 62°; N2-C3-S4-H25 56°; N6-C7-N8-C9 66°; C7-N8-C9-S10 -85°; N8 on C11 equatorial; N16 on C15 equatorial; S20 on C19 axial | 3.04 |

COCC(=O)/C=C/CCc1ccccc1

| conformer | shape | relative energy (kcal/mol) |
| --- | --- | --- |
| 1 | C1-O2-C3-C4 72°; O2-C3-C4-O5 -158°; C3-C4-C6-C7 -174°; C6-C7-C8-C9 -4°; C7-C8-C9-C10 -64° | 0.00 |
| 2 | C1-O2-C3-C4 -72°; O2-C3-C4-O5 152°; C3-C4-C6-C7 -178°; C6-C7-C8-C9 -108°; C7-C8-C9-C10 64° | 0.20 |
| 3 | C1-O2-C3-C4 -179°; O2-C3-C4-O5 -178°; C3-C4-C6-C7 178°; C6-C7-C8-C9 112°; C7-C8-C9-C10 -64° | 0.28 |
| 4 | C1-O2-C3-C4 -179°; O2-C3-C4-O5 180°; C3-C4-C6-C7 176°; C6-C7-C8-C9 -120°; C7-C8-C9-C10 -179° | 0.55 |
| 5 | C1-O2-C3-C4 74°; O2-C3-C4-O5 -2°; C3-C4-C6-C7 174°; C6-C7-C8-C9 103°; C7-C8-C9-C10 -66° | 0.62 |